**Computed conformers (isolated molecules, atoms numbered as in the SMILES, hydrogens last, ±0.4 kJ/mol)**

CN(c1cc[nH]n1)c1ncc(/C=N\O)cc1Cl

{"conformer": "1", "shape": "C1-N2-C3-C4 68°; C1-N2-C8-N9 9°; C10-C11-C12-N13 179°; C12-N13-O14-H26 -180°", "delta_e_kj_per_mol": 0.00}
{"conformer": "2", "shape": "C1-N2-C3-C4 127°; C1-N2-C8-N9 -16°; C10-C11-C12-N13 -179°; C12-N13-O14-H26 -180°", "delta_e_kj_per_mol": 1.42}
{"conformer": "3", "shape": "C1-N2-C3-C4 125°; C1-N2-C8-N9 -16°; C10-C11-C12-N13 -5°; C12-N13-O14-H26 -179°", "delta_e_kj_per_mol": 3.99}

O=C(O)c1cccc(/C=C/CF)c1

{"conformer": "1", "shape": "O1-C2-O3-H14 0°; O1-C2-C4-C5 -180°; C7-C8-C9-C10 -175°; C9-C10-C11-F12 -1°", "delta_e_kj_per_mol": 0.00}
{"conformer": "2", "shape": "O1-C2-O3-H14 0°; O1-C2-C4-C5 178°; C7-C8-C9-C10 7°; C9-C10-C11-F12 -123°", "delta_e_kj_per_mol": 0.55}
{"conformer": "3", "shape": "O1-C2-O3-H14 0°; O1-C2-C4-C5 -2°; C7-C8-C9-C10 168°; C9-C10-C11-F12 0°", "delta_e_kj_per_mol": 0.75}
{"conformer": "4", "shape": "O1-C2-O3-H14 0°; O1-C2-C4-C5 0°; C7-C8-C9-C10 -11°; C9-C10-C11-F12 123°", "delta_e_kj_per_mol": 0.90}
{"conformer": "5", "shape": "O1-C2-O3-H14 173°; O1-C2-C4-C5 159°; C7-C8-C9-C10 7°; C9-C10-C11-F12 -123°", "delta_e_kj_per_mol": 25.88}

O=C(O)c1cccc(/C=C\CF)c1

{"conformer": "1", "shape": "O1-C2-O3-H14 0°; O1-C2-C4-C5 -179°; C7-C8-C9-C10 -146°; C9-C10-C11-F12 145°", "delta_e_kj_per_mol": 0.00}
{"conformer": "2", "shape": "O1-C2-O3-H14 0°; O1-C2-C4-C5 180°; C7-C8-C9-C10 39°; C9-C10-C11-F12 -95°", "delta_e_kj_per_mol": 0.20}
{"conformer": "3", "shape": "O1-C2-O3-H14 0°; O1-C2-C4-C5 0°; C7-C8-C9-C10 -145°; C9-C10-C11-F12 145°", "delta_e_kj_per_mol": 0.56}
{"conformer": "4", "shape": "O1-C2-O3-H14 0°; O1-C2-C4-C5 2°; C7-C8-C9-C10 -37°; C9-C10-C11-F12 -143°", "delta_e_kj_per_mol": 1.59}
{"conformer": "5", "shape": "O1-C2-O3-H14 0°; O1-C2-C4-C5 178°; C7-C8-C9-C10 36°; C9-C10-C11-F12 143°", "delta_e_kj_per_mol": 1.61}

C(/Cc1ccon1)=N/[C@]12CCCC[C@H]1OCC2

{"conformer": "1", "shape": "N8-C1-C2-C3 -126°; C1-C2-C3-C4 -63°; C1-N8-C9-C10 68°; N8 on C9 equatorial; C17 on C9 axial; O15 on C14 equatorial", "delta_e_kj_per_mol": 0.00}
{"conformer": "2", "shape": "N8-C1-C2-C3 -116°; C1-C2-C3-C4 -62°; C1-N8-C9-C10 -70°; N8 on C9 equatorial; C17 on C9 axial; O15 on C14 equatorial", "delta_e_kj_per_mol": 0.25}
{"conformer": "3", "shape": "N8-C1-C2-C3 -123°; C1-C2-C3-C4 104°; C1-N8-C9-C10 177°", "delta_e_kj_per_mol": 3.81}
{"conformer": "4", "shape": "N8-C1-C2-C3 -133°; C1-C2-C3-C4 82°; C1-N8-C9-C10 178°", "delta_e_kj_per_mol": 3.93}

C(/Cc1ccon1)=N/[C@]12CCCC[C@@H]1OCC2

{"conformer": "1", "shape": "N8-C1-C2-C3 122°; C1-C2-C3-C4 -60°; C1-N8-C9-C10 -69°; N8 on C9 axial; C17 on C9 equatorial; O15 on C14 equatorial", "delta_e_kj_per_mol": 0.00}
{"conformer": "2", "shape": "N8-C1-C2-C3 -123°; C1-C2-C3-C4 -63°; C1-N8-C9-C10 -69°; N8 on C9 axial; C17 on C9 equatorial; O15 on C14 equatorial", "delta_e_kj_per_mol": 1.18}
{"conformer": "3", "shape": "N8-C1-C2-C3 -120°; C1-C2-C3-C4 -60°; C1-N8-C9-C10 -71°; N8 on C9 axial; C17 on C9 equatorial; O15 on C14 equatorial", "delta_e_kj_per_mol": 1.25}
{"conformer": "4", "shape": "N8-C1-C2-C3 118°; C1-C2-C3-C4 63°; C1-N8-C9-C10 -68°; N8 on C9 axial; C17 on C9 equatorial; O15 on C14 equatorial", "delta_e_kj_per_mol": 1.33}

C(/Cc1ccon1)=N\[C@]12CCCC[C@H]1OCC2

{"conformer": "1", "shape": "N8-C1-C2-C3 113°; C1-C2-C3-C4 -64°; C1-N8-C9-C10 -101°; N8 on C9 axial; C17 on C9 equatorial; O15 on C14 axial", "delta_e_kj_per_mol": 0.00}
{"conformer": "2", "shape": "N8-C1-C2-C3 109°; C1-C2-C3-C4 -62°; C1-N8-C9-C10 119°; N8 on C9 axial; C17 on C9 equatorial; O15 on C14 axial", "delta_e_kj_per_mol": 4.30}
{"conformer": "3", "shape": "N8-C1-C2-C3 111°; C1-C2-C3-C4 -64°; C1-N8-C9-C10 -173°; N8 on C9 axial; C17 on C9 equatorial; O15 on C14 axial", "delta_e_kj_per_mol": 5.41}
{"conformer": "4", "shape": "N8-C1-C2-C3 -120°; C1-C2-C3-C4 -54°; C1-N8-C9-C10 140°; N8 on C9 equatorial; C17 on C9 axial; O15 on C14 equatorial", "delta_e_kj_per_mol": 7.97}